## Hydrolysis of the C(=O)-O bond with O by substituent, computed (gas phase, 298.15 K, ±3 kJ/mol)

substituent: molecule | product | reaction enthalpy (kJ/mol)
fluoro: CC(C)(C)CNC(=O)OCF | CC(C)(C)CNC(=O)O + OCF | 2
formyl: CC(C)(C)CNC(=O)OCC=O | CC(C)(C)CNC(=O)O + O=CCO | 4
bromo: CC(C)(C)CNC(=O)OCBr | CC(C)(C)CNC(=O)O + OCBr | 4
chloro: CC(C)(C)CNC(=O)OCCl | CC(C)(C)CNC(=O)O + OCCl | 5
methoxy: COCOC(=O)NCC(C)(C)C | CC(C)(C)CNC(=O)O + COCO | 5
carboxy: CC(C)(C)CNC(=O)OCC(=O)O | CC(C)(C)CNC(=O)O + O=C(O)CO | 7
aminomethyl: CC(C)(C)CNC(=O)OCCN | CC(C)(C)CNC(=O)O + NCCO | 8
carbamoyl: CC(C)(C)CNC(=O)OCC(N)=O | CC(C)(C)CNC(=O)O + NC(=O)CO | 8
ethynyl: C#CCOC(=O)NCC(C)(C)C | C#CCO + CC(C)(C)CNC(=O)O | 11
mercapto: CC(C)(C)CNC(=O)OCS | CC(C)(C)CNC(=O)O + OCS | 13
vinyl: C=CCOC(=O)NCC(C)(C)C | C=CCO + CC(C)(C)CNC(=O)O | 14
benzyl: CC(C)(C)CNC(=O)OCCc1ccccc1 | CC(C)(C)CNC(=O)O + OCCc1ccccc1 | 14
cyclopropyl: CC(C)(C)CNC(=O)OCC1CC1 | CC(C)(C)CNC(=O)O + OCC1CC1 | 15
hydroxy: CC(C)(C)CNC(=O)OCO | CC(C)(C)CNC(=O)O + OCO | 16
tert-butyl: CC(C)(C)CNC(=O)OCC(C)(C)C | CC(C)(C)CNC(=O)O + CC(C)(C)CO | 17
methyl: CCOC(=O)NCC(C)(C)C | CC(C)(C)CNC(=O)O + CCO | 17
H: COC(=O)NCC(C)(C)C | CC(C)(C)CNC(=O)O + CO | 17
ethyl: CCCOC(=O)NCC(C)(C)C | CC(C)(C)CNC(=O)O + CCCO | 18
isopropyl: CC(C)COC(=O)NCC(C)(C)C | CC(C)(C)CNC(=O)O + CC(C)CO | 18
amino: CC(C)(C)CNC(=O)OCN | CC(C)(C)CNC(=O)O + NCO | 22